Geometry and vibrations, calculated (isolated molecules, Å, at the energy minimum)

CC(=O)N[C@H]1C=CCC[C@@H]1OC(F)(F)F, C9H12F3NO2:

27
CC(=O)N[C@H]1C=CCC[C@@H]1OC(F)(F)F C9H12F3NO2
C 2.830 -2.531 0.679
C 2.250 -1.219 0.213
O 2.855 -0.167 0.308
N 0.993 -1.277 -0.309
C 0.330 -0.089 -0.822
C -0.751 -0.500 -1.779
C -2.051 -0.413 -1.490
C -2.579 0.103 -0.186
C -1.497 0.162 0.887
C -0.219 0.754 0.328
O -0.506 2.058 -0.235
C -0.122 3.101 0.504
F -0.524 4.209 -0.098
F -0.653 3.083 1.738
F 1.201 3.167 0.664
H 2.940 -2.495 1.761
H 2.220 -3.390 0.409
H 3.822 -2.638 0.248
H 0.521 -2.160 -0.381
H 1.085 0.511 -1.331
H -0.430 -0.880 -2.741
H -2.775 -0.707 -2.240
H -2.998 1.100 -0.346
H -3.405 -0.525 0.150
H -1.263 -0.846 1.237
H -1.833 0.737 1.747
H 0.558 0.854 1.084

Frequencies (harmonic, cm-1): 23, 39, 43, 60, 70, 85, 129, 186, 188, 241, 284, 302, 349, 399, 416, 458, 466, 522, 538, 580, 622, 631, 644, 668, 685, 721, 778, 855, 882, 910, 929, 987, 997, 1002, 1016, 1029, 1060, 1085, 1090, 1132, 1148, 1163, 1191, 1213, 1261, 1268, 1271, 1320, 1344, 1350, 1365, 1385, 1402, 1407, 1426, 1444, 1479, 1480, 1493, 1495, 1531, 1705, 1748, 3041, 3048, 3058, 3075, 3081, 3108, 3114, 3141, 3152, 3160, 3181, 3653
Zero-point energy: 555 kJ/mol
Entropy at 298.15 K (vibrations below 60 cm^-1 counted as 60): 513.6 J/(mol K)
Rotational constants (GHz): 0.791, 0.446, 0.333

CC(=O)N[C@H]1C=CCC[C@H]1S, C8H13NOS:

24
CC(=O)N[C@H]1C=CCC[C@H]1S C8H13NOS
C -0.594 2.099 3.150
C 0.302 1.391 2.165
O 1.490 1.211 2.381
N -0.302 0.967 1.025
C 0.420 0.216 0.021
C 0.449 -1.260 0.330
C 0.410 -2.207 -0.611
C 0.336 -1.909 -2.080
C 0.569 -0.431 -2.376
C -0.144 0.473 -1.376
S -1.960 0.312 -1.460
H -0.684 1.481 4.041
H -1.586 2.302 2.753
H -0.120 3.033 3.440
H -1.297 1.065 0.909
H 1.445 0.594 0.047
H 0.521 -1.525 1.377
H 0.427 -3.248 -0.313
H 1.074 -2.510 -2.613
H -0.638 -2.223 -2.467
H 0.249 -0.189 -3.389
H 1.639 -0.215 -2.307
H 0.018 1.520 -1.635
H -2.025 -0.948 -1.010

Frequencies (harmonic, cm-1): 30, 55, 82, 97, 147, 190, 227, 293, 303, 332, 342, 421, 490, 500, 539, 587, 613, 644, 664, 709, 769, 868, 878, 908, 954, 990, 993, 1000, 1021, 1045, 1060, 1095, 1106, 1162, 1185, 1212, 1255, 1262, 1293, 1323, 1340, 1362, 1380, 1387, 1407, 1426, 1480, 1482, 1494, 1495, 1540, 1696, 1740, 2695, 3024, 3031, 3046, 3057, 3070, 3074, 3101, 3140, 3152, 3159, 3184, 3611
Zero-point energy: 528 kJ/mol
Entropy at 298.15 K (vibrations below 60 cm^-1 counted as 60): 448.4 J/(mol K)
Rotational constants (GHz): 1.608, 0.628, 0.521

CC(=O)N[C@H]1C=CCC[C@@H]1S, C8H13NOS:

24
CC(=O)N[C@H]1C=CCC[C@@H]1S C8H13NOS
C 2.015 -0.827 2.853
C 1.246 -1.222 1.617
O 1.499 -2.237 0.989
N 0.262 -0.367 1.231
C -0.532 -0.624 0.037
C -1.817 0.146 0.132
C -2.105 1.194 -0.642
C -1.177 1.725 -1.692
C 0.245 1.214 -1.492
C 0.268 -0.286 -1.228
S -0.399 -1.150 -2.687
H 1.540 -0.023 3.411
H 2.120 -1.702 3.489
H 3.013 -0.510 2.554
H 0.091 0.469 1.759
H -0.742 -1.695 0.031
H -2.530 -0.191 0.875
H -3.065 1.682 -0.529
H -1.552 1.430 -2.677
H -1.189 2.816 -1.679
H 0.686 1.709 -0.622
H 0.868 1.455 -2.353
H 1.289 -0.631 -1.087
H -0.034 -2.374 -2.291

Frequencies (harmonic, cm-1): 50, 61, 72, 83, 152, 185, 209, 228, 289, 298, 362, 408, 418, 496, 520, 560, 624, 651, 719, 734, 792, 848, 890, 901, 949, 979, 996, 1001, 1025, 1056, 1060, 1084, 1120, 1130, 1163, 1205, 1258, 1265, 1274, 1330, 1351, 1368, 1383, 1398, 1406, 1436, 1478, 1482, 1493, 1494, 1530, 1705, 1739, 2705, 3024, 3034, 3057, 3068, 3073, 3097, 3108, 3137, 3155, 3156, 3177, 3653
Zero-point energy: 527 kJ/mol
Entropy at 298.15 K (vibrations below 60 cm^-1 counted as 60): 454.6 J/(mol K)
Rotational constants (GHz): 1.510, 0.655, 0.542